## Enthalpies of isomers (computed, gas phase, 298.15 K)

### C9H18OS (±0.2 kcal/mol)

isomer: relative enthalpy (kcal/mol)
C[C@H]1CCSCC[C@H]1CCO: 0.0
C[C@H]1CCSCC[C@@H]1CCO: 0.1

### C7H10F2O2 (±0.2 kcal/mol)

CC(=O)C/C=C/OCC(F)F: 0.0
CC(=O)C/C=C\OCC(F)F: 0.2

### C10H18OS (±0.2 kcal/mol)

OCC[C@H]1CCCS[C@@H]2CC[C@@H]12: 3.5
OCC[C@H]1CCCS[C@H]2CC[C@H]12: 1.6
OCC[C@H]1CCCS[C@@H]2CC[C@H]12: 0.0
OCC[C@H]1CCCS[C@H]2CC[C@@H]12: 2.5

### C10H12 (±0.5 kcal/mol)

C#CCC1=C[C@H](CC=C)C1: 81.5
C1=C[C@H]2[C@@H](C=C1)[C@@H]2C1CC1: 48.7
CC#C/C=C/C=C/C=C/C: 57.3
C/C=C/c1ccc(C)cc1: 0.0
C=C(C)Cc1ccccc1: 3.0
C#C[C@H]1CCC=C1C(=C)C: 51.8
C#C/C=C\C=C\C1CCC1: 72.2
C=CC1=C[C@H]2C=CC[C@@H]1C2: 27.6
C#CCC1=C[C@H](C2CC2)C1: 88.3
C=Cc1cccc(CC)c1: 2.6
C#CCC=C=CCC(=C)C: 84.5
C=CC[C@@H]1[C@H]2C=CC=C[C@H]21: 42.1

### C16H22BClO3 (±0.3 kcal/mol)

CC(C)(C)[C@H](OB(O)[C@@H]1C[C@@H](Cl)C1)C(=O)c1ccccc1: 0.7
CC(C)(C)[C@H](OB(O)[C@@H]1C[C@H](Cl)C1)C(=O)c1ccccc1: 0.0

### C12H11FO (±0.2 kcal/mol)

Fc1ccc(/C=C/C=C/[C@H]2CO2)cc1: 0.0
Fc1ccc(/C=C\C=C\[C@H]2CO2)cc1: 2.3
Fc1ccc(/C=C/C=C\[C@H]2CO2)cc1: 1.6
Fc1ccc(/C=C\C=C/[C@H]2CO2)cc1: 3.9

### C10H14 (±0.2 kcal/mol)

C=CC[C@@H]1C=C[C@@H](C)C=C1: 0.0
C=CC[C@@H]1C=C[C@H](C)C=C1: 0.0

### C10H18 (±0.5 kcal/mol)

CC[C@H]1CC[C@@H]1C1CCC1: 39.7
CC[C@H]1C[C@@H]2CCC[C@H]1C2: 0.0
C=CC[C@H]1CC[C@@H]1C(C)C: 33.8
C=C(C)[C@H]1CC[C@@H](CC)C1: 15.3
CC(C)[C@H]1CC[C@@H]1C1CC1: 39.9
C=CC[C@H]1CC[C@@H](CC)C1: 18.2
C=C[C@H]1CC[C@@H](C(C)C)C1: 16.4
C=C[C@H]1CC[C@@H]1C(C)(C)C: 32.0